Calculated geometry (gas phase, Å, at the energy minimum)

16
C2H7N7
N -0.4260 -0.1647 0.9058
N 0.8791 0.2872 2.5077
H -2.1692 -1.1920 1.0027
H -0.8280 -2.4197 -0.5468
H -2.1691 0.1381 -0.1733
H 0.3968 0.1795 -1.5309
N -0.2182 -0.3183 2.2401
N 0.7008 0.9110 -0.9046
N 1.4322 0.8430 1.3888
C 0.6014 0.5469 0.4126
C -1.5876 -0.6904 0.2298
N -1.1573 -1.5226 -0.8777
N 1.9312 1.4851 -1.3101
H -1.9247 -1.6881 -1.5134
H 2.6686 1.1285 -0.7098
H 1.8700 2.4767 -1.1209
SMILES: NCn1nnnc1NN